# Calculated geometry (isolated molecules, Å, at the energy minimum)

34
C14H20
C 0.2397 0.7295 -1.6974
H -0.9821 3.4564 1.8703
H 0.0795 -4.7319 -2.8760
C -0.0631 -1.7530 -1.2442
C -1.3731 -1.8520 -0.7667
C 0.7056 2.1093 1.8174
C 0.7655 -0.5271 -0.9648
H 0.7232 1.9875 3.9827
C 0.3824 1.4017 3.1290
H 1.8551 -0.0807 0.8681
H -0.0307 2.7820 -0.9883
C -2.1510 -2.9692 -1.0400
C 0.2171 1.2979 0.6220
H -0.6973 1.2670 3.2269
H 1.7953 2.1962 1.7297
H 0.3754 4.0704 0.9255
H 1.4567 -2.7458 -2.3801
H -0.8413 0.6443 -1.8269
H 0.2975 -0.8316 1.1662
H 1.6047 2.1465 -0.7902
H 0.4510 4.0784 2.6864
C 0.1077 3.5116 1.8209
C -0.3331 -3.9271 -2.2838
C 0.8156 -0.1143 0.5321
C 0.4432 -2.8051 -2.0039
H 1.7811 -0.7315 -1.3074
H -3.1614 -3.0270 -0.6596
H -2.2373 -4.8825 -2.0170
C 0.5418 1.8863 -0.7518
H -0.8757 1.2121 0.6982
H 0.8493 0.4194 3.1859
H -1.7871 -1.0465 -0.1719
C -1.6330 -4.0125 -1.8029
H 0.6786 0.8413 -2.6880

Structure: CC(C)[C@H]1CC[C@H](c2ccccc2)C1

18
C6H11Br
C 0.7428 0.8663 0.4176
H 0.8010 1.8185 0.9426
Br 1.8942 -1.6104 -1.7066
C -0.8630 -0.4466 1.9231
H -0.8311 0.2983 2.7180
H -0.4286 -1.8242 -0.2481
C -0.6618 -0.8210 -0.6005
C 0.8886 1.0008 -1.0928
H -1.6469 -0.8632 -1.0650
H -1.3868 0.9491 0.3898
H -0.0993 -1.1974 2.1312
H 0.0330 -0.3093 -2.6380
C 0.3924 -0.3447 -1.6158
H 1.8900 1.2450 -1.4374
C -0.6205 0.1886 0.5663
H 1.5268 0.2132 0.8089
H 0.2048 1.7740 -1.4556
H -1.8358 -0.9370 1.9622

Structure: C[C@H]1CC[C@@H](Br)C1

25
C9H16
H 0.0676 0.5123 3.5027
H -0.7497 0.8443 -1.6483
C -0.3152 -0.8923 -2.9307
H -1.6803 -0.1957 0.7527
H 1.9005 -0.0682 1.9019
H -1.2837 1.5161 2.9757
H -2.5069 -0.5932 -2.6760
H -1.8433 -2.0387 -1.7910
H -0.2055 1.7787 0.7379
H 0.2095 -1.8011 -0.4550
H -0.4758 -1.0937 1.6752
H 0.3254 2.2186 3.1365
H 0.3675 -1.7297 -2.9292
C 0.0867 0.9518 1.3948
C -0.2201 1.3249 2.8328
C 1.5538 0.6217 1.1267
C 1.5402 -0.0740 -0.2396
C -0.6086 -0.3203 0.9130
H 2.2022 1.4975 1.1533
C -0.5838 -0.2268 -1.6132
C 0.1310 -0.7141 -0.3796
H -0.2875 -0.2856 -3.8228
C -1.6452 -1.0780 -2.2440
H 2.3365 -0.8104 -0.3359
H 1.6848 0.6559 -1.0378

Structure: C[C@H]1CC[C@H](C2CC2)C1